# Bond dissociation enthalpies, calculated (gas phase, 298.15 K, ±0.5 kcal/mol)

## NC(=O)C1C(=O)NC(=O)C1C(=O)O

bond	radicals formed	bond dissociation enthalpy (kcal/mol)
C-C	N[C]=O + O=C1[CH]C(C(=O)O)C(=O)N1	85.1
C-C	NC(=O)C1[CH]C(=O)NC1=O + O=[C]O	86.1
C-H	NC(=O)[C]1C(=O)NC(=O)C1C(=O)O + hydrogen atom ([H])	90.8
C-H	NC(=O)C1[C](C(=O)O)C(=O)NC1=O + hydrogen atom ([H])	91.9
C-N	amino radical ([NH2]) + O=[C]C1C(=O)NC(=O)C1C(=O)O	105.3
C-O	NC(=O)C1C(=O)NC(=O)C1[C]=O + hydroxyl radical ([OH])	110.9
O-H	NC(=O)C1C(=O)NC(=O)C1C([O])=O + hydrogen atom ([H])	112.0
N-H	[NH]C(=O)C1C(=O)NC(=O)C1C(=O)O + hydrogen atom ([H])	116.0
N-H	NC(=O)C1C(=O)[N]C(=O)C1C(=O)O + hydrogen atom ([H])	123.5

## O=C(F)Cc1ccc(Cl)cc1

bond	radicals formed	bond dissociation enthalpy (kcal/mol)
C-C	O=[C]F + [CH2]c1ccc(Cl)cc1	82.3
C-H	O=C(F)[CH]c1ccc(Cl)cc1 + hydrogen atom ([H])	82.9
C-Cl	O=C(F)Cc1cc[c]cc1 + chlorine atom ([Cl])	96.6
C-C	[CH2]C(=O)F + Clc1cc[c]cc1	97.9
C-H	O=C(F)Cc1[c]cc(Cl)cc1 + hydrogen atom ([H])	113.4
C-H	O=C(F)Cc1c[c]c(Cl)cc1 + hydrogen atom ([H])	114.7
C-F	O=[C]Cc1ccc(Cl)cc1 + fluorine atom ([F])	120.6